**Heats of reaction (computed, isolated molecules, 298.15 K, from a machine-learned potential, ±0.03 eV)**

reaction: type, reaction enthalpy (eV), Gibbs energy of reaction (eV)
O=C(CF)c1cccc(Cl)c1 + ClCl (chlorine) -> O=C(CF)c1cc(Cl)ccc1Cl + Cl (hydrogen chloride): chlorination of the aromatic ring, -1.108, -1.076
O=C(CF)c1cccc(Cl)c1 + CN (methylamine) -> CN=C(CF)c1cccc(Cl)c1 + O (water): imine formation with methylamine, -0.023, 0.019
O=C(CF)c1cccc(Cl)c1 + C#N (hydrogen cyanide) -> N#CC(O)(CF)c1cccc(Cl)c1: addition of hydrogen cyanide to the carbonyl group, -0.491, 0.013
O=C(CF)c1cccc(Cl)c1 + ClCl (chlorine) -> O=C(CF)c1cc(Cl)cc(Cl)c1 + Cl (hydrogen chloride): chlorination of the aromatic ring, -1.215, -1.194